# Geometry and vibrations, computed (isolated molecules, Å, at the energy minimum)

## O=C(c1ccc2ccccc2c1)c1ccc2csnc2n1, C17H10N2OS

31
C17H10N2OS
O 3.0155 -0.7560 0.7736
C 1.8985 -0.2976 0.6085
C 0.8255 -1.1167 -0.0106
C 1.0649 -2.5143 -0.1063
C 0.1581 -3.3337 -0.7156
C -1.0334 -2.8070 -1.2788
C -1.9880 -3.6292 -1.9229
C -3.1289 -3.0864 -2.4576
C -3.3688 -1.6971 -2.3711
C -2.4602 -0.8782 -1.7517
C -1.2727 -1.4123 -1.1931
C -0.3250 -0.5829 -0.5463
C 1.6606 1.1265 1.0521
C 2.8141 1.9742 1.1170
C 2.6863 3.2566 1.5553
C 1.3912 3.6888 1.9462
C 0.9287 4.9043 2.4250
S -0.7275 4.7563 2.6944
N -0.8952 3.2123 2.2306
C 0.3061 2.7568 1.8539
N 0.4489 1.4802 1.4028
H 1.9798 -2.9060 0.3129
H 0.3385 -4.3988 -0.7794
H -1.8032 -4.6933 -1.9865
H -3.8523 -3.7229 -2.9473
H -4.2730 -1.2833 -2.7942
H -2.6385 0.1863 -1.6758
H -0.5258 0.4747 -0.4740
H 3.7649 1.5611 0.8190
H 3.5350 3.9236 1.6094
H 1.4762 5.8137 2.6105

Harmonic vibrations (cm^-1): 26, 27, 46, 82, 118, 167, 184, 194, 235, 240, 296, 353, 381, 398, 416, 426, 477, 488, 509, 516, 522, 534, 596, 608, 639, 646, 650, 703, 742, 755, 774, 784, 785, 817, 824, 838, 853, 858, 872, 882, 890, 922, 926, 975, 976, 995, 996, 1000, 1002, 1039, 1130, 1144, 1161, 1168, 1172, 1174, 1220, 1257, 1278, 1293, 1324, 1351, 1383, 1396, 1403, 1424, 1427, 1470, 1503, 1514, 1546, 1574, 1620, 1640, 1643, 1676, 1705, 3176, 3179, 3180, 3194, 3196, 3206, 3214, 3222, 3230, 3243
Zero-point energy: 596 kJ/mol
Entropy at 298.15 K (vibrations below 60 cm^-1 counted as 60): 523.6 J/(mol K)
Rotational constants (GHz): 0.567, 0.154, 0.124

## O=C(Oc1ccnnc1)[C@H]1CC[C@H](C(F)F)c2cnsc2S1, C13H11F2N3O2S2

33
C13H11F2N3O2S2
O 1.6103 -0.1810 0.9506
C 1.0088 -1.0586 0.4033
O 1.5945 -2.1271 -0.2127
C 2.9625 -2.1185 -0.3909
C 3.6803 -1.0362 -0.8380
C 5.0421 -1.2593 -1.0337
N 5.6545 -2.4211 -0.8224
N 4.9398 -3.4601 -0.3934
C 3.6371 -3.3164 -0.1796
C -0.4896 -1.1275 0.2466
C -1.2148 -0.4251 1.3939
C -2.6426 0.0079 1.0605
C -2.7506 1.4759 0.6040
C -4.0459 1.6785 -0.1553
F -4.2401 2.9968 -0.4145
F -5.0936 1.2676 0.6072
C -1.5951 1.9874 -0.2137
C -1.1726 3.3426 -0.2278
N -0.1448 3.6476 -0.9974
S 0.3913 2.2864 -1.7363
C -0.7829 1.2551 -1.0512
S -0.8546 -0.4507 -1.4175
H 3.2320 -0.0731 -1.0234
H 5.6840 -0.4626 -1.3819
H 3.1076 -4.1926 0.1677
H -0.7944 -2.1695 0.1531
H -0.6156 0.4310 1.7022
H -1.2212 -1.1180 2.2364
H -3.2745 -0.1065 1.9385
H -3.0605 -0.6497 0.2960
H -2.8251 2.1095 1.4917
H -4.0783 1.1357 -1.1008
H -1.6480 4.1316 0.3388

Harmonic vibrations (cm^-1): 15, 20, 25, 46, 63, 73, 91, 112, 139, 151, 174, 212, 243, 265, 272, 296, 326, 356, 372, 387, 393, 416, 462, 504, 518, 521, 542, 566, 589, 621, 658, 671, 698, 740, 749, 757, 772, 810, 843, 855, 872, 910, 934, 952, 965, 989, 996, 1017, 1036, 1044, 1067, 1092, 1107, 1116, 1120, 1127, 1150, 1158, 1180, 1213, 1221, 1250, 1261, 1282, 1294, 1308, 1328, 1339, 1378, 1381, 1395, 1396, 1408, 1422, 1428, 1483, 1498, 1504, 1566, 1611, 1620, 1816, 3044, 3054, 3055, 3089, 3090, 3109, 3114, 3198, 3199, 3200, 3230
Zero-point energy: 616 kJ/mol
Entropy at 298.15 K (vibrations below 60 cm^-1 counted as 60): 599.9 J/(mol K)
Rotational constants (GHz): 0.588, 0.125, 0.111

## O=C(Oc1ccnnc1)[C@H]1CC[C@@H](C(F)F)c2cnsc2S1, C13H11F2N3O2S2

33
C13H11F2N3O2S2
O 1.7367 -0.8176 -1.3068
C 0.6053 -1.0829 -1.0268
O -0.2214 -1.8638 -1.7837
C 0.1896 -2.3095 -3.0219
C 0.9588 -1.6028 -3.9142
C 1.1916 -2.2367 -5.1351
N 0.7230 -3.4342 -5.4696
N -0.0326 -4.0983 -4.5942
C -0.2888 -3.5588 -3.4101
C -0.1422 -0.6095 0.1960
C 0.8258 -0.1080 1.2565
C 0.2180 0.1750 2.6275
C -0.9177 1.2135 2.6195
C -1.2047 1.7263 4.0109
F -0.0983 2.3084 4.5524
F -1.5378 0.6887 4.8213
C -0.6549 2.3213 1.6456
C -0.2084 3.6484 1.8641
N -0.0459 4.4019 0.7884
S -0.3761 3.5211 -0.5532
C -0.7984 2.1021 0.2912
S -1.3602 0.6319 -0.4515
H 1.3676 -0.6305 -3.6976
H 1.7930 -1.7555 -5.8934
H -0.9080 -4.1396 -2.7406
H -0.7564 -1.4281 0.5703
H 1.5893 -0.8793 1.3713
H 1.3458 0.7703 0.8757
H -0.1577 -0.7485 3.0689
H 1.0190 0.5351 3.2736
H -1.8379 0.7195 2.2907
H -2.0126 2.4565 4.0437
H -0.0035 4.0837 2.8311

Harmonic vibrations (cm^-1): 11, 20, 28, 47, 75, 85, 104, 127, 142, 144, 152, 200, 205, 259, 284, 302, 320, 345, 360, 387, 394, 402, 468, 504, 523, 534, 550, 585, 607, 670, 680, 698, 705, 730, 750, 756, 775, 804, 840, 846, 867, 906, 914, 937, 960, 970, 990, 1010, 1016, 1040, 1067, 1076, 1106, 1110, 1117, 1123, 1157, 1172, 1185, 1198, 1252, 1263, 1264, 1289, 1310, 1310, 1332, 1345, 1366, 1390, 1397, 1406, 1410, 1421, 1429, 1482, 1488, 1500, 1554, 1610, 1620, 1823, 3027, 3054, 3060, 3084, 3098, 3100, 3112, 3197, 3199, 3217, 3249
Zero-point energy: 616 kJ/mol
Entropy at 298.15 K (vibrations below 60 cm^-1 counted as 60): 598.9 J/(mol K)
Rotational constants (GHz): 0.531, 0.115, 0.102

## CO[C@]1(N)CNCC[C@H]1/C=C/[C@@H]1CCC[C@@H](C)O1, C14H26N2O2

44
C14H26N2O2
C -3.8502 -2.1152 -0.4881
O -3.0458 -1.1105 0.0862
C -2.0856 -1.5482 1.0614
N -1.1164 -2.4884 0.5684
C -2.8013 -2.1690 2.2678
N -1.9542 -2.3712 3.4312
C -1.3000 -1.1282 3.8272
C -0.4929 -0.4891 2.7038
C -1.3727 -0.2493 1.4826
C -0.6615 0.3675 0.3121
C 0.6534 0.5648 0.2161
C 1.3163 1.1389 -0.9923
C 2.2172 0.1177 -1.6793
C 2.9932 0.7646 -2.8199
C 3.7375 1.9877 -2.2975
C 2.7965 2.9421 -1.5695
C 1.8635 3.7005 -2.5026
O 2.0787 2.2565 -0.5431
H -4.5151 -2.5843 0.2401
H -3.2527 -2.8906 -0.9757
H -4.4566 -1.6274 -1.2462
H -1.5405 -3.3553 0.2705
H -0.5811 -2.0973 -0.1952
H -3.2292 -3.1329 1.9864
H -3.6268 -1.5090 2.5441
H -1.2386 -3.0447 3.1849
H -2.0802 -0.4370 4.1590
H -0.6653 -1.3333 4.6888
H 0.3339 -1.1506 2.4382
H -0.0650 0.4595 3.0355
H -2.1824 0.4312 1.7689
H -1.2965 0.6554 -0.5190
H 1.3231 0.3011 1.0272
H 0.5448 1.4708 -1.6985
H 1.6067 -0.7131 -2.0378
H 2.9133 -0.2785 -0.9345
H 3.6945 0.0536 -3.2574
H 2.3018 1.0535 -3.6154
H 4.5046 1.6621 -1.5918
H 4.2405 2.5189 -3.1076
H 3.3909 3.6724 -1.0198
H 1.2706 3.0377 -3.1305
H 1.1838 4.3195 -1.9197
H 2.4458 4.3470 -3.1590

Harmonic vibrations (cm^-1): 18, 41, 46, 60, 86, 106, 145, 165, 183, 200, 213, 223, 252, 265, 290, 320, 333, 357, 370, 373, 397, 404, 427, 455, 467, 486, 521, 525, 582, 587, 646, 684, 743, 786, 791, 816, 842, 856, 877, 892, 904, 910, 920, 966, 968, 980, 1008, 1024, 1031, 1037, 1042, 1066, 1074, 1077, 1091, 1125, 1132, 1144, 1162, 1174, 1179, 1186, 1204, 1213, 1227, 1229, 1238, 1272, 1283, 1296, 1311, 1325, 1332, 1339, 1354, 1363, 1372, 1374, 1376, 1386, 1393, 1396, 1398, 1405, 1409, 1416, 1476, 1477, 1484, 1485, 1488, 1498, 1500, 1503, 1510, 1512, 1515, 1518, 1649, 1721, 2992, 3006, 3016, 3024, 3026, 3033, 3033, 3035, 3036, 3046, 3064, 3068, 3078, 3081, 3083, 3086, 3089, 3093, 3121, 3130, 3132, 3152, 3162, 3512, 3513, 3608
Zero-point energy: 1044 kJ/mol
Entropy at 298.15 K (vibrations below 60 cm^-1 counted as 60): 575.0 J/(mol K)
Rotational constants (GHz): 0.843, 0.178, 0.166